Isomers (computed, isolated molecules, 298.15 K)

**C12H13FO2 (±0.7 kcal/mol)**

isomer	enthalpy above the lowest of these (kcal/mol)
C=CO[C@H](/C=C/OC)c1ccc(F)cc1	45.7
C=CO[C@H](/C=C\Oc1ccccc1)CF	44.3
COc1ccc(/C=C/[C@H](C=O)CF)cc1	28.4
CCCOC(=O)/C=C/c1ccc(F)cc1	0.0

**C17H26O (±0.3 kcal/mol)**

isomer	enthalpy above the lowest of these (kcal/mol)
CC[C@H]1C[C@H](OC)CCC[C@H]1Cc1ccccc1	1.3
CC[C@H]1C[C@@H](OC)CCC[C@H]1Cc1ccccc1	0.8
CC[C@H]1C[C@H](OC)CCC[C@@H]1Cc1ccccc1	0.4
CC[C@H]1C[C@@H](OC)CCC[C@@H]1Cc1ccccc1	0.0

**C11H19FN6 (±0.3 kcal/mol)**

isomer	enthalpy above the lowest of these (kcal/mol)
CN[C@H]1C[C@H](NN)C[C@@H](F)[C@@H]1Nc1cncnc1	0.8
CN[C@H]1C[C@@H](NN)C[C@H](F)[C@H]1Nc1cncnc1	0.7
CN[C@H]1C[C@H](NN)C[C@@H](F)[C@H]1Nc1cncnc1	0.0

**C12H10FNS (±0.2 kcal/mol)**

isomer	enthalpy above the lowest of these (kcal/mol)
Fc1ccc(C/N=C\c2cccs2)cc1	3.9
Fc1ccc(C/N=C/c2cccs2)cc1	0.0